# Electron affinities of radicals, calculated (isolated molecules, 298.15 K, from a machine-learned potential, ±0.5 kcal/mol)

radical: anion | electron affinity (kcal/mol)
[NH]CC1CCCC1N: [NH-]CC1CCCC1N | 23.9
[NH]C1CCCC1CN: [NH-]C1CCCC1CN | 25.8
NCC1CCCC1[O]: NCC1CCCC1[O-] | 51.2
NCC1CCCC1[S]: NCC1CCCC1[S-] | 52.9